Calculated deprotonation enthalpies (gas phase, 298.15 K, ±1.9 kJ/mol)

SC1=CC(C2CO2)C1:

| ion formed | atom | deprotonation enthalpy (kJ/mol) |
| --- | --- | --- |
| [S-]C1=CC(C2CO2)C1 | S | 1409.3 |

SC1C=C(c2ccco2)C1:

| ion formed | atom | deprotonation enthalpy (kJ/mol) |
| --- | --- | --- |
| [S-]C1C=C(c2ccco2)C1 | S | 1461.0 |

SC1C=CC1:

| ion formed | atom | deprotonation enthalpy (kJ/mol) |
| --- | --- | --- |
| [S-]C1C=CC1 | S | 1473.4 |